# Calculated bond dissociation enthalpy by substituent (gas phase, 298.15 K, from a machine-learned potential, ±0.6 kcal/mol)

substituent	molecule	product	bond dissociation enthalpy (kcal/mol)
4-(trifluoromethyl)phenyl	CS(=O)COC(=S)Cc1ccc(C(F)(F)F)cc1	[CH2]S(C)=O + [O]C(=S)Cc1ccc(C(F)(F)F)cc1	61.7
isopropyl	CC(C)CC(=S)OCS(C)=O	CC(C)CC([O])=S + [CH2]S(C)=O	60.5
methyl	CCC(=S)OCS(C)=O	CCC([O])=S + [CH2]S(C)=O	60.6
fluoromethyl	CS(=O)COC(=S)CCF	[CH2]S(C)=O + [O]C(=S)CCF	60.4
hydroxymethyl	CS(=O)COC(=S)CCO	[CH2]S(C)=O + [O]C(=S)CCO	62.1
carboxy	CS(=O)COC(=S)CC(=O)O	[CH2]S(C)=O + [O]C(=S)CC(=O)O	62.6
H	CC(=S)OCS(C)=O	CC([O])=S + [CH2]S(C)=O	60.0

substituent	molecule	product	bond dissociation enthalpy (kcal/mol)
H	CC(=O)OCN(C)C=O	CC(=O)O[CH]N(C)C=O + [H]	97.7
hydroxymethyl	CC(=O)OCN(C=O)CCO	CC(=O)O[CH]N(C=O)CCO + [H]	97.5
chloromethyl	CC(=O)OCN(C=O)CCCl	CC(=O)O[CH]N(C=O)CCCl + [H]	98.3
4-pyridyl	CC(=O)OCN(C=O)Cc1ccncc1	CC(=O)O[CH]N(C=O)Cc1ccncc1 + [H]	99.7
mercapto	CC(=O)OCN(C=O)CS	CC(=O)O[CH]N(C=O)CS + [H]	99.7
cyclobutyl	CC(=O)OCN(C=O)CC1CCC1	CC(=O)O[CH]N(C=O)CC1CCC1 + [H]	98.0

substituent	molecule	product	bond dissociation enthalpy (kcal/mol)
phenyl	Oc1ccc2cc(-c3ccccc3)oc2c1	Oc1[c]cc2cc(-c3ccccc3)oc2c1 + [H]	113.7
cyclopropyl	Oc1ccc2cc(C3CC3)oc2c1	Oc1[c]cc2cc(C3CC3)oc2c1 + [H]	114.3
acetyl	CC(=O)c1cc2ccc(O)cc2o1	CC(=O)c1cc2c[c]c(O)cc2o1 + [H]	113.9
methyl	Cc1cc2ccc(O)cc2o1	Cc1cc2c[c]c(O)cc2o1 + [H]	113.7
benzyl	Oc1ccc2cc(Cc3ccccc3)oc2c1	Oc1[c]cc2cc(Cc3ccccc3)oc2c1 + [H]	113.7
methylthio	CSc1cc2ccc(O)cc2o1	CSc1cc2c[c]c(O)cc2o1 + [H]	113.8
cyano	N#Cc1cc2ccc(O)cc2o1	N#Cc1cc2c[c]c(O)cc2o1 + [H]	114.1
bromo	Oc1ccc2cc(Br)oc2c1	Oc1[c]cc2cc(Br)oc2c1 + [H]	113.8
hydroxymethyl	OCc1cc2ccc(O)cc2o1	OCc1cc2c[c]c(O)cc2o1 + [H]	113.8
carbamoyl	NC(=O)c1cc2ccc(O)cc2o1	NC(=O)c1cc2c[c]c(O)cc2o1 + [H]	113.9
formyl	O=Cc1cc2ccc(O)cc2o1	O=Cc1cc2c[c]c(O)cc2o1 + [H]	113.9
tert-butyl	CC(C)(C)c1cc2ccc(O)cc2o1	CC(C)(C)c1cc2c[c]c(O)cc2o1 + [H]	113.7
dimethylamino	CN(C)c1cc2ccc(O)cc2o1	CN(C)c1cc2c[c]c(O)cc2o1 + [H]	113.6
methoxy	COc1cc2ccc(O)cc2o1	COc1cc2c[c]c(O)cc2o1 + [H]	113.6
H	Oc1ccc2ccoc2c1	Oc1[c]cc2ccoc2c1 + [H]	113.7
trifluoromethyl	Oc1ccc2cc(C(F)(F)F)oc2c1	Oc1[c]cc2cc(C(F)(F)F)oc2c1 + [H]	114.0
ethyl	CCc1cc2ccc(O)cc2o1	CCc1cc2c[c]c(O)cc2o1 + [H]	113.7
methylsulfonyl	CS(=O)(=O)c1cc2ccc(O)cc2o1	CS(=O)(=O)c1cc2c[c]c(O)cc2o1 + [H]	114.0
ethynyl	C#Cc1cc2ccc(O)cc2o1	C#Cc1cc2c[c]c(O)cc2o1 + [H]	113.9
nitro	O=[N+]([O-])c1cc2ccc(O)cc2o1	O=[N+]([O-])c1cc2c[c]c(O)cc2o1 + [H]	114.2